# Bond dissociation enthalpy by substituent, calculated (gas phase, 298.15 K, ±2 kJ/mol)

substituent: molecule | product | bond dissociation enthalpy (kJ/mol)
carbamoyl: CCCC(=O)Nc1cccc(C(N)=O)c1 | CCCC(=O)Nc1cc[c]c(C(N)=O)c1 + [H] | 467.3
dimethylamino: CCCC(=O)Nc1cccc(N(C)C)c1 | CCCC(=O)Nc1cc[c]c(N(C)C)c1 + [H] | 468.4
tert-butyl: CCCC(=O)Nc1cccc(C(C)(C)C)c1 | CCCC(=O)Nc1cc[c]c(C(C)(C)C)c1 + [H] | 468.9
acetyl: CCCC(=O)Nc1cccc(C(C)=O)c1 | CCCC(=O)Nc1cc[c]c(C(C)=O)c1 + [H] | 471.0
isopropyl: CCCC(=O)Nc1cccc(C(C)C)c1 | CCCC(=O)Nc1cc[c]c(C(C)C)c1 + [H] | 471.6
phenyl: CCCC(=O)Nc1cccc(-c2ccccc2)c1 | CCCC(=O)Nc1cc[c]c(-c2ccccc2)c1 + [H] | 473.5
vinyl: C=Cc1cccc(NC(=O)CCC)c1 | C=Cc1[c]ccc(NC(=O)CCC)c1 + [H] | 473.7
cyclopropyl: CCCC(=O)Nc1cccc(C2CC2)c1 | CCCC(=O)Nc1cc[c]c(C2CC2)c1 + [H] | 473.8
aminomethyl: CCCC(=O)Nc1cccc(CN)c1 | CCCC(=O)Nc1cc[c]c(CN)c1 + [H] | 473.8
methyl: CCCC(=O)Nc1cccc(C)c1 | CCCC(=O)Nc1cc[c]c(C)c1 + [H] | 474.0
ethyl: CCCC(=O)Nc1cccc(CC)c1 | CCCC(=O)Nc1cc[c]c(CC)c1 + [H] | 474.1
hydroxymethyl: CCCC(=O)Nc1cccc(CO)c1 | CCCC(=O)Nc1cc[c]c(CO)c1 + [H] | 474.4
H: CCCC(=O)Nc1ccccc1 | CCCC(=O)Nc1cc[c]cc1 + [H] | 474.5
acetamido: CCCC(=O)Nc1cccc(NC(C)=O)c1 | CCCC(=O)Nc1cc[c]c(NC(C)=O)c1 + [H] | 475.7
acetoxy: CCCC(=O)Nc1cccc(OC(C)=O)c1 | CCCC(=O)Nc1cc[c]c(OC(C)=O)c1 + [H] | 478.4
methoxycarbonyl: CCCC(=O)Nc1cccc(C(=O)OC)c1 | CCCC(=O)Nc1cc[c]c(C(=O)OC)c1 + [H] | 478.7
bromo: CCCC(=O)Nc1cccc(Br)c1 | CCCC(=O)Nc1cc[c]c(Br)c1 + [H] | 480.3
trifluoromethyl: CCCC(=O)Nc1cccc(C(F)(F)F)c1 | CCCC(=O)Nc1cc[c]c(C(F)(F)F)c1 + [H] | 480.6
chloro: CCCC(=O)Nc1cccc(Cl)c1 | CCCC(=O)Nc1cc[c]c(Cl)c1 + [H] | 481.9
fluoro: CCCC(=O)Nc1cccc(F)c1 | CCCC(=O)Nc1cc[c]c(F)c1 + [H] | 485.1

ethyl: C#CCC(N)CCC | C#CCC([NH])CCC + [H] | 421.3
amino: C#CCC(N)CN | C#CCC([NH])CN + [H] | 421.4
isopropyl: C#CCC(N)CC(C)C | C#CCC([NH])CC(C)C + [H] | 421.5
acetamido: C#CCC(N)CNC(C)=O | C#CCC([NH])CNC(C)=O + [H] | 421.5
aminomethyl: C#CCC(N)CCN | C#CCC([NH])CCN + [H] | 422.7
cyclopropyl: C#CCC(N)CC1CC1 | C#CCC([NH])CC1CC1 + [H] | 422.9
ethynyl: C#CCC(N)CC#C | C#CCC([NH])CC#C + [H] | 423.3
carbamoyl: C#CCC(N)CC(N)=O | C#CCC([NH])CC(N)=O + [H] | 423.3
methyl: C#CCC(N)CC | C#CCC([NH])CC + [H] | 423.7
acetoxy: C#CCC(N)COC(C)=O | C#CCC([NH])COC(C)=O + [H] | 424.2
methoxycarbonyl: C#CCC(N)CC(=O)OC | C#CCC([NH])CC(=O)OC + [H] | 424.4
fluoro: C#CCC(N)CF | C#CCC([NH])CF + [H] | 424.7
dimethylamino: C#CCC(N)CN(C)C | C#CCC([NH])CN(C)C + [H] | 424.8
cyano: C#CCC(N)CC#N | C#CCC([NH])CC#N + [H] | 425.1
bromo: C#CCC(N)CBr | C#CCC([NH])CBr + [H] | 425.1
methylsulfonyl: C#CCC(N)CS(C)(=O)=O | C#CCC([NH])CS(C)(=O)=O + [H] | 425.3
vinyl: C#CCC(N)CC=C | C#CCC([NH])CC=C + [H] | 425.9
trifluoromethyl: C#CCC(N)CC(F)(F)F | C#CCC([NH])CC(F)(F)F + [H] | 426.0
hydroxymethyl: C#CCC(N)CCO | C#CCC([NH])CCO + [H] | 426.4
acetyl: C#CCC(N)CC(C)=O | C#CCC([NH])CC(C)=O + [H] | 427.4

2-thienyl: CC(C)(C)CC=C=Cc1cccs1 | [CH2]C(C)(C)C + [CH]=C=Cc1cccs1 | 305.3
4-aminophenyl: CC(C)(C)CC=C=Cc1ccc(N)cc1 | [CH2]C(C)(C)C + [CH]=C=Cc1ccc(N)cc1 | 306.6
vinyl: C=CC=C=CCC(C)(C)C | [CH]=C=CC=C + [CH2]C(C)(C)C | 307.9
cyclobutyl: CC(C)(C)CC=C=CC1CCC1 | [CH2]C(C)(C)C + [CH]=C=CC1CCC1 | 332.1
trifluoromethoxy: CC(C)(C)CC=C=COC(F)(F)F | [CH2]C(C)(C)C + [CH]=C=COC(F)(F)F | 333.7
2-oxopropyl: CC(=O)CC=C=CCC(C)(C)C | [CH]=C=CCC(C)=O + [CH2]C(C)(C)C | 334.9
H: C=C=CCC(C)(C)C | [CH]=C=C + [CH2]C(C)(C)C | 335.2
trifluoromethyl: CC(C)(C)CC=C=CC(F)(F)F | [CH2]C(C)(C)C + [CH]=C=CC(F)(F)F | 345.8